**Computed proton affinities (gas phase, 298.15 K, ±0.02 eV)**

**CC(=O)C(O)C(=O)OCF**

ion formed: atom; proton affinity (eV)
- CC(=[OH+])C(O)C(=O)OCF: O; 8.539
- CC(=O)C(O)C(=[OH+])OCF: O; 8.502
- CC(=O)C([OH2+])C(=O)OCF: O; 8.338

**CC(=O)NCC(C)S**

- CC(=[OH+])NCC(C)S: O; 9.381